Distorted molecules, computed positions (Å), displacements from the relaxed shape (Å), forces (eV/Å, ±0.009) and work on the way back, half of force times distance (eV). Atoms in the order of the SMILES, hydrogens last

C=C(C)CC(O)(O)c1cccs1:

atom  x (Å)   y (Å)   z (Å)   dx (Å)  dy (Å)  dz (Å)  Fx (eV/Å)  Fy (eV/Å)  Fz (eV/Å)  work (eV)
C1    2.289   0.310   1.840   -0.081  -0.058  -0.065  4.756      2.312      5.712      0.445
C2    1.957   0.817   0.727   0.028   -0.011  -0.001  -2.987     0.004      -4.825     0.039
C3    2.257   2.148   0.169   -0.063  -0.027  -0.030  6.784      -0.291     1.664      0.235
C4    1.020   -0.033  -0.175  0.021   -0.028  -0.060  -0.835     0.375      1.772      0.067
C5    -0.511  0.293   0.174   -0.028  0.016   -0.009  1.669      -1.182     -0.893     0.029
O6    -0.744  0.030   1.509   0.034   -0.037  -0.025  -0.795     0.003      0.255      0.017
O7    -0.743  1.610   -0.199  -0.030  -0.011  -0.014  5.159      -0.645     -1.313     0.065
C8    -1.375  -0.624  -0.627  0.004   0.025   -0.032  -1.826     -3.509     1.381      0.070
C9    -1.998  -1.897  -0.190  -0.030  -0.091  -0.020  3.305      4.654      1.963      0.281
C10   -2.656  -2.491  -1.172  0.048   -0.037  0.027   -2.359     -1.694     -2.767     0.063
C11   -2.713  -1.846  -2.376  -0.062  -0.073  0.006   1.798      1.791      0.834      0.119
S12   -1.775  -0.428  -2.233  -0.056  -0.084  0.018   0.115      0.965      -1.069     0.053
H13   3.072   0.941   2.570   0.051   -0.023  0.041   -2.206     -1.485     -1.880     0.078
H14   2.112   -0.628  2.240   0.000   -0.005  -0.015  -0.654     -1.774     0.186      -0.003
H15   2.912   2.039   -0.770  0.057   -0.021  -0.024  -1.055     0.034      1.157      0.044
H16   3.036   2.703   0.955   0.070   0.003   0.056   -2.209     -1.048     -1.937     0.133
H17   1.465   2.724   -0.063  0.028   -0.053  -0.061  -2.709     1.817      -0.534     0.070
H18   1.163   -1.113  0.045   0.004   -0.048  -0.032  -0.118     0.739      -0.415     0.011
H19   1.143   0.215   -1.206  -0.024  0.034   -0.030  0.276      -0.107     -0.720     -0.006
H20   -0.040  0.428   2.022   0.015   -0.033  -0.016  0.330      0.172      0.087      0.001
H21   -1.559  1.833   0.049   0.077   0.024   0.037   -5.124     1.346      1.497      0.153
H22   -1.933  -2.176  0.845   -0.055  -0.014  0.001   0.029      -0.289     0.072      -0.001
H23   -3.226  -3.363  -1.107  0.024   0.011   -0.040  -0.569     -1.398     0.594      0.026
H24   -3.076  -2.001  -3.345  0.046   0.027   -0.028  -0.775     -0.792     -0.821     0.017

Sum of the work: 2.006 eV. Energy above the relaxed shape: 2.105 eV

C=C(C)C[C@@H](N=O)B(O)O:

atom  x (Å)   y (Å)   z (Å)   dx (Å)  dy (Å)  dz (Å)  Fx (eV/Å)  Fy (eV/Å)  Fz (eV/Å)  work (eV)
C1    0.208   -1.302  -1.842  -0.004  0.021   0.087   0.495      0.853      0.485      -0.029
C2    0.311   -0.035  -1.347  -0.029  0.049   0.108   -2.204     -0.895     -3.224     0.164
C3    1.533   0.834   -1.835  -0.005  0.065   -0.078  -1.603     -22.182    4.482      0.892
C4    -0.948  0.504   -0.512  -0.229  -0.039  0.073   16.521     8.588      -1.502     2.114
C5    -0.126  0.494   0.827   0.173   -0.075  -0.059  -13.519    1.026      0.768      1.231
N6    -0.858  1.809   1.530   0.032   0.055   -0.027  2.008      -1.386     0.188      0.009
O7    -0.292  1.971   2.579   0.106   -0.030  -0.058  -0.312     1.110      0.927      0.060
B8    -0.748  -0.543  1.870   -0.070  0.193   0.134   -0.346     -4.153     -5.755     0.774
O9    -0.620  -0.826  3.140   -0.144  -0.041  0.065   2.936      4.832      2.160      0.240
O10   -1.246  -1.605  0.953   -0.036  0.195   -0.136  0.543      -2.464     5.477      0.622
H11   1.068   -1.766  -2.420  0.088   0.000   0.128   -1.537     0.386      0.770      0.018
H12   -0.740  -1.783  -1.564  -0.081  0.137   0.136   0.865      -0.573     -0.427     0.103
H13   1.421   1.476   -2.325  0.179   -0.175  0.003   -3.430     16.652     -12.793    1.783
H14   1.938   0.979   -1.045  -0.077  -0.151  -0.201  5.721      2.735      9.342      1.366
H15   2.166   -0.045  -2.337  -0.113  -0.263  -0.006  -1.068     2.328      0.710      0.248
H16   -1.698  0.042   -0.413  -0.040  0.038   0.281   -10.341    -6.442     0.571      -0.165
H17   -0.967  1.649   -0.725  -0.078  0.076   0.183   -0.863     -2.123     -0.014     0.048
H18   0.754   0.678   1.021   -0.031  -0.010  0.032   9.081      1.887      0.692      0.139
H19   -0.007  0.117   3.348   0.129   0.071   -0.072  -2.397     -3.605     0.158      0.288
H20   -1.205  -2.491  1.635   0.176   0.038   -0.055  -0.549     3.428      -3.014     -0.100

Sum of the work: 9.806 eV. Energy above the relaxed shape: 9.080 eV

CC(=O)O[C@@H](CCl)C(F)(F)F:

atom  x (Å)   y (Å)   z (Å)   dx (Å)  dy (Å)  dz (Å)  Fx (eV/Å)  Fy (eV/Å)  Fz (eV/Å)  work (eV)
C1    2.599   -0.834  -0.118  -0.037  0.051   -0.003  -0.355     -2.923     1.729      0.071
C2    1.140   -0.984  -0.402  -0.041  -0.040  0.051   1.680      1.692      -0.654     0.085
O3    0.624   -1.719  -1.175  -0.018  0.047   -0.038  -0.514     -1.212     -0.352     0.017
O4    0.520   0.024   0.217   0.006   -0.057  0.058   -1.632     0.330      0.459      0.001
C5    -0.904  0.063   0.008   -0.014  -0.043  0.020   0.973      0.969      -0.613     0.034
C6    -1.530  0.339   1.296   0.014   0.043   -0.042  -1.289     -0.806     2.886      0.087
Cl7   -1.254  -1.177  2.371   0.035   -0.030  0.031   -0.267     1.177      -0.678     0.033
C8    -1.155  1.294   -0.880  0.071   0.035   0.065   -2.539     -1.599     -2.078     0.186
F9    -0.900  2.477   -0.359  0.007   0.035   0.055   0.094      -0.501     -0.176     0.013
F10   -2.544  1.252   -1.233  -0.005  -0.020  -0.032  2.078      0.436      0.948      0.025
F11   -0.535  1.125   -2.052  0.046   -0.020  0.049   0.242      0.676      0.592      -0.013
H12   2.743   -1.231  0.922   -0.024  0.012   0.016   0.004      0.060      -0.845     0.006
H13   3.147   -1.447  -0.797  -0.041  0.075   -0.002  0.423      -0.365     -0.367     0.022
H14   2.994   0.120   -0.057  -0.002  -0.019  0.103   0.188      2.082      -0.301     0.035
H15   -1.248  -0.870  -0.480  -0.022  -0.057  0.012   0.128      0.824      0.154      0.024
H16   -2.634  0.457   1.241   -0.020  0.019   0.016   0.849      -0.157     -0.126     0.011
H17   -1.111  1.195   1.865   -0.004  0.052   0.007   -0.064     -0.685     -0.577     0.020

Sum of the work: 0.656 eV. Energy above the relaxed shape: 0.683 eV